Isomers of C12H14O3S (computed, isolated molecules, 298.15 K, machine-learned potential, ±0.7 kcal/mol)

isomer,ΔH relative to the lowest isomer listed (kcal/mol)
C=C[C@@H](OC(=O)C[S@](C)=O)c1ccccc1,0.0
C=C[C@@H](OC/C=C\OC(C)=O)c1cccs1,11.1
C=C(/C=C/c1ccc(OC)cc1)S(C)(=O)=O,12.9